**Bond dissociation enthalpies of COC(=O)C(C(O)CO)N(C(=O)c1nn[nH]n1)c1cnon1 (computed, gas phase, 298.15 K, ±3 kJ/mol)**

bond: radicals formed | bond dissociation enthalpy (kJ/mol)
C-N: COC(=O)[CH]C(O)CO + O=C([N]c1cnon1)c1nn[nH]n1 | 327
C-C: COC(=O)[CH]N(C(=O)c1nn[nH]n1)c1cnon1 + O[CH]CO | 327
C-N: COC(=O)C([N]c1cnon1)C(O)CO + O=[C]c1nn[nH]n1 | 351
C-C: COC(=O)C([CH]O)N(C(=O)c1nn[nH]n1)c1cnon1 + [CH2]O | 353
C-C: CO[C]=O + O=C(c1nn[nH]n1)N([CH]C(O)CO)c1cnon1 | 373
C-O: [CH3] + [O]C(=O)C(C(O)CO)N(C(=O)c1nn[nH]n1)c1cnon1 | 376
C-H: COC(=O)[C](C(O)CO)N(C(=O)c1nn[nH]n1)c1cnon1 + [H] | 377
C-H: COC(=O)C([C](O)CO)N(C(=O)c1nn[nH]n1)c1cnon1 + [H] | 396
C-H: COC(=O)C(C(O)[CH]O)N(C(=O)c1nn[nH]n1)c1cnon1 + [H] | 400
C-O: [CH2]C(O)C(C(=O)OC)N(C(=O)c1nn[nH]n1)c1cnon1 + [OH] | 404
C-O: COC(=O)C([CH]CO)N(C(=O)c1nn[nH]n1)c1cnon1 + [OH] | 408
C-H: [CH2]OC(=O)C(C(O)CO)N(C(=O)c1nn[nH]n1)c1cnon1 + [H] | 422
C-O: C[O] + O=[C]C(C(O)CO)N(C(=O)c1nn[nH]n1)c1cnon1 | 426
C-C: COC(=O)C(C(O)CO)N([C]=O)c1cnon1 + [c]1nn[nH]n1 | 431
O-H: COC(=O)C(C([O])CO)N(C(=O)c1nn[nH]n1)c1cnon1 + [H] | 443
O-H: COC(=O)C(C(O)C[O])N(C(=O)c1nn[nH]n1)c1cnon1 + [H] | 451
C-N: COC(=O)C([N]C(=O)c1nn[nH]n1)C(O)CO + [c]1cnon1 | 456
N-H: COC(=O)C(C(O)CO)N(C(=O)C1=N[N]N=N1)c1cnon1 + [H] | 473
C-H: COC(=O)C(C(O)CO)N(C(=O)c1nn[nH]n1)c1[c]non1 + [H] | 499